## Conformers of N[C@H]1CCS[C@H](CN2CC2)N1, computed (gas phase, atoms numbered as in the SMILES, hydrogens last, from a machine-learned potential, ±0.1 kcal/mol)

conformer,shape,energy above the lowest (kcal/mol)
1,H12-N1-C2-C3 -57°; S5-C6-C7-N8 63°; C6-C7-N8-C9 -165°; N1 on C2 axial; C7 on C6 equatorial,0.00
2,H12-N1-C2-C3 -63°; S5-C6-C7-N8 176°; C6-C7-N8-C9 -160°; N1 on C2 axial; C7 on C6 equatorial,0.10
3,H12-N1-C2-C3 -58°; S5-C6-C7-N8 55°; C6-C7-N8-C9 86°; N1 on C2 axial; C7 on C6 equatorial,0.74
4,H12-N1-C2-C3 59°; S5-C6-C7-N8 -69°; C6-C7-N8-C9 99°; N1 on C2 axial; C7 on C6 equatorial,2.46
5,H12-N1-C2-C3 -52°; S5-C6-C7-N8 -59°; C6-C7-N8-C9 100°; N1 on C2 equatorial; C7 on C6 axial,2.82